Electron affinities of radicals (calculated, isolated molecules, 298.15 K, machine-learned potential, ±0.5 kcal/mol)

{"radical": "[CH2]S(=O)(=O)c1cc(C2CC2)oc1OC", "anion": "[CH2-]S(=O)(=O)c1cc(C2CC2)oc1OC", "electron_affinity_kcal_per_mol": 53.0}
{"radical": "COc1oc(C[NH])cc1C", "anion": "COc1oc(C[NH-])cc1C", "electron_affinity_kcal_per_mol": 22.9}